Deprotonation enthalpies (computed, gas phase, 298.15 K, from a machine-learned potential, ±1.9 kJ/mol)

OCCCOC=CCl:

{"ion_formed": "[O-]CCCOC=CCl", "atom": "O", "deprotonation_enthalpy_kj_per_mol": 1522}

CCN:

{"ion_formed": "CC[NH-]", "atom": "N", "deprotonation_enthalpy_kj_per_mol": 1667}

COC(=O)C=C(C)S:

{"ion_formed": "COC(=O)C=C(C)[S-]", "atom": "S", "deprotonation_enthalpy_kj_per_mol": 1404}

CSC1(NN)CCCC1:

{"ion_formed": "CSC1(N[NH-])CCCC1", "atom": "N", "deprotonation_enthalpy_kj_per_mol": 1619}